Conformers (calculated, gas phase, atoms numbered as in the SMILES, hydrogens last, ±0.4 kJ/mol):

**CC[C@@H]1NC(=O)[C@@H]1[SiH3]**

| conformer | shape | ΔE (kJ/mol) |
| --- | --- | --- |
| 1 | C1-C2-C3-N4 -67° | 0.0 |
| 2 | C1-C2-C3-N4 -180° | 1.7 |
| 3 | C1-C2-C3-N4 40° | 10.3 |

**CC[C@@H]1NC(=O)[C@@H]1[Si](C)(C)C**

| conformer | shape | ΔE (kJ/mol) |
| --- | --- | --- |
| 1 | C1-C2-C3-N4 -66°; C5-C7-Si8-C9 -163° | 0.0 |
| 2 | C1-C2-C3-N4 -173°; C5-C7-Si8-C9 -163° | 2.8 |
| 3 | C1-C2-C3-N4 180°; C5-C7-Si8-C9 169° | 6.9 |
| 4 | C1-C2-C3-N4 43°; C5-C7-Si8-C9 91° | 14.2 |

**CC[C@@H]1NC(=O)[C@@H]1c1ccc(C#N)cc1**

| conformer | shape | ΔE (kJ/mol) |
| --- | --- | --- |
| 1 | C1-C2-C3-N4 -68°; C5-C7-C8-C9 -178° | 0.0 |
| 2 | C1-C2-C3-N4 -179°; C5-C7-C8-C9 156° | 1.0 |
| 3 | C1-C2-C3-N4 42°; C5-C7-C8-C9 14° | 6.4 |